Relaxed molecules: calculated positions (Å); atoms in the order of the SMILES, hydrogens last

CC(=O)N/C=C\OCC(F)F:

atom x y z
C1 2.391 1.987 1.654
C2 2.211 1.442 0.261
O3 2.846 1.851 -0.691
N4 1.267 0.456 0.137
C5 0.959 -0.125 -1.087
C6 0.033 -1.075 -1.203
O7 -0.602 -1.550 -0.078
C8 -1.962 -1.864 -0.274
C9 -2.809 -0.614 -0.285
F10 -2.757 -0.014 0.929
F11 -4.099 -0.967 -0.516
H12 1.891 1.387 2.413
H13 3.455 2.038 1.870
H14 1.992 2.999 1.683
H15 0.758 0.142 0.945
H16 1.534 0.228 -1.927
H17 -0.212 -1.547 -2.145
H18 -2.276 -2.488 0.558
H19 -2.113 -2.404 -1.212
H20 -2.506 0.117 -1.035

C5=C6 Z: N4 and O7 on the same side

OCCCOCOCC(F)F:

atom x y z
O1 -0.064 -2.287 -0.993
C2 0.532 -2.303 0.295
C3 1.795 -1.461 0.370
C4 1.515 0.026 0.376
O5 0.776 0.357 -0.807
C6 0.485 1.722 -0.908
O7 -0.393 2.182 0.075
C8 -1.740 1.809 -0.100
C9 -2.062 0.422 0.418
F10 -3.413 0.277 0.368
F11 -1.689 0.320 1.720
H12 0.050 -1.395 -1.336
H13 0.761 -3.346 0.511
H14 -0.181 -1.959 1.054
H15 2.447 -1.719 -0.467
H16 2.331 -1.699 1.291
H17 0.930 0.304 1.254
H18 2.445 0.603 0.381
H19 0.061 1.860 -1.905
H20 1.394 2.312 -0.784
H21 -2.032 1.862 -1.153
H22 -2.341 2.512 0.472
H23 -1.608 -0.399 -0.132

COC(=O)CC(=O)/N=C\C(N)=O:

atom x y z
C1 1.397 -2.428 1.888
O2 0.658 -2.383 0.656
C3 -0.017 -1.257 0.451
O4 -0.012 -0.327 1.224
C5 -0.813 -1.297 -0.824
C6 -0.866 0.035 -1.545
O7 -1.868 0.446 -2.075
N8 0.392 0.632 -1.716
C9 0.660 1.819 -1.352
C10 -0.249 2.799 -0.643
N11 -0.886 2.351 0.452
O12 -0.331 3.921 -1.104
H13 2.121 -1.619 1.917
H14 1.892 -3.391 1.889
H15 0.721 -2.338 2.732
H16 -1.835 -1.584 -0.584
H17 -0.393 -2.043 -1.497
H18 1.618 2.239 -1.640
H19 -1.494 2.989 0.932
H20 -0.699 1.435 0.836

N8=C9 Z: C6 and C10 on the same side

COC(=O)C(O)(O)CCN:

atom x y z
C1 -3.490 -0.660 -1.000
O2 -2.228 0.013 -0.937
C3 -1.280 -0.645 -0.260
O4 -1.431 -1.733 0.230
C5 0.004 0.190 -0.185
O6 0.327 0.683 -1.463
O7 -0.298 1.223 0.705
C8 1.177 -0.665 0.267
C9 2.464 0.137 0.382
N10 2.344 1.142 1.452
H11 -3.880 -0.813 0.003
H12 -3.378 -1.624 -1.491
H13 -4.141 -0.010 -1.571
H14 -0.414 1.232 -1.738
H15 0.556 1.515 1.080
H16 0.919 -1.125 1.221
H17 1.313 -1.469 -0.455
H18 3.302 -0.546 0.541
H19 2.640 0.668 -0.552
H20 3.113 1.796 1.414
H21 2.385 0.694 2.358

CP(C)C(=O)CCC(=O)OC(F)(F)F:

atom x y z
C1 -1.311 2.239 -2.246
P2 -2.201 1.377 -0.903
C3 -2.234 -0.346 -1.555
C4 -0.786 1.216 0.283
O5 0.195 1.927 0.210
C6 -0.943 0.231 1.431
C7 0.403 -0.151 2.016
C8 1.209 -0.930 1.020
O9 0.857 -1.305 -0.056
O10 2.466 -1.181 1.540
C11 3.348 -1.900 0.777
F12 4.459 -2.005 1.483
F13 3.627 -1.296 -0.363
F14 2.899 -3.117 0.517
H15 -1.976 2.332 -3.104
H16 -0.407 1.707 -2.536
H17 -1.038 3.236 -1.908
H18 -2.826 -0.337 -2.469
H19 -2.728 -1.010 -0.850
H20 -1.237 -0.727 -1.774
H21 -1.556 0.722 2.190
H22 -1.491 -0.649 1.097
H23 0.297 -0.763 2.911
H24 0.977 0.732 2.290

C=CC[C@H]1CC[C@H](C(N)=O)C1=O:

atom x y z
C1 1.031 -1.613 3.533
C2 0.022 -1.567 2.664
C3 0.180 -1.625 1.178
C4 -0.320 -0.354 0.504
C5 0.437 0.937 0.814
C6 0.096 1.857 -0.362
C7 0.123 0.929 -1.571
C8 -0.698 1.404 -2.762
N9 -0.862 0.478 -3.739
O10 -1.116 2.543 -2.830
C11 -0.276 -0.437 -1.012
O12 -0.498 -1.429 -1.668
H13 0.861 -1.561 4.598
H14 2.055 -1.711 3.195
H15 -0.993 -1.468 3.038
H16 -0.375 -2.471 0.768
H17 1.233 -1.776 0.925
H18 -1.379 -0.205 0.750
H19 1.510 0.726 0.833
H20 0.169 1.360 1.779
H21 -0.908 2.266 -0.252
H22 0.778 2.697 -0.465
H23 1.150 0.798 -1.930
H24 -1.489 0.717 -4.487
H25 -0.730 -0.493 -3.501

C7 [C@H]: H23, C8, C11 anticlockwise seen from C6

C#CCC/C=C/C(=C)C:

atom x y z
C1 0.684 -3.244 -1.893
C2 -0.269 -2.511 -1.805
C3 -1.398 -1.588 -1.703
C4 -0.954 -0.117 -1.694
C5 -0.093 0.209 -0.516
C6 -0.411 1.124 0.408
C7 0.397 1.449 1.581
C8 -0.027 2.383 2.446
C9 1.690 0.718 1.789
H10 1.514 -3.901 -1.970
H11 -2.073 -1.762 -2.542
H12 -1.954 -1.804 -0.790
H13 -0.408 0.080 -2.620
H14 -1.840 0.517 -1.692
H15 0.827 -0.358 -0.423
H16 -1.339 1.678 0.301
H17 -0.962 2.904 2.290
H18 0.549 2.642 3.323
H19 2.369 0.886 0.952
H20 2.179 1.051 2.701
H21 1.521 -0.357 1.857

C5=C6 E: C4 and C7 on opposite sides

COC(=O)/C=C/COO:

atom x y z
C1 0.924 2.392 -2.388
O2 0.301 1.248 -1.800
C3 0.461 1.153 -0.469
O4 1.081 1.957 0.184
C5 -0.216 -0.050 0.055
C6 -0.169 -0.320 1.359
C7 -0.823 -1.494 2.007
O8 -1.515 -2.342 1.115
O9 -0.494 -3.041 0.346
H10 1.996 2.376 -2.204
H11 0.716 2.325 -3.449
H12 0.508 3.305 -1.970
H13 -0.731 -0.690 -0.645
H14 0.374 0.356 2.010
H15 -1.598 -1.156 2.698
H16 -0.090 -2.071 2.579
H17 -0.723 -3.949 0.571

C5=C6 E: C3 and C7 on opposite sides